Geometry and vibrations, calculated (isolated molecules, Å, at the energy minimum)

O=Cc1cccc(Cc2ccccc2)c1, C14H12O

Harmonic vibrations (cm^-1): 10, 19, 59, 110, 155, 183, 225, 249, 303, 353, 410, 439, 446, 464, 502, 562, 628, 633, 658, 702, 712, 744, 779, 801, 836, 859, 908, 932, 938, 942, 973, 988, 1001, 1005, 1016, 1019, 1022, 1050, 1098, 1111, 1166, 1172, 1185, 1190, 1200, 1228, 1266, 1304, 1330, 1342, 1352, 1366, 1419, 1481, 1484, 1492, 1519, 1533, 1633, 1637, 1651, 1655, 1755, 2928, 3041, 3087, 3169, 3170, 3172, 3176, 3186, 3186, 3195, 3203, 3208
Zero-point energy: 573.7 kJ/mol
Entropy at 298.15 K (vibrations below 60 cm^-1 counted as 60): 464.2 J/(mol K)
Rotational constants (GHz): 1.382, 0.300, 0.279

27
O=Cc1cccc(Cc2ccccc2)c1
O -4.173 1.575 -1.920
C -4.183 1.067 -0.821
C -2.977 0.809 -0.009
C -3.112 0.195 1.231
C -1.980 -0.062 2.000
C -0.729 0.298 1.523
C -0.580 0.925 0.279
C 0.794 1.306 -0.214
C 1.709 0.115 -0.362
C 2.870 0.001 0.397
C 3.706 -1.105 0.260
C 3.385 -2.111 -0.641
C 2.224 -2.007 -1.404
C 1.393 -0.904 -1.263
C -1.713 1.173 -0.481
H -5.134 0.758 -0.352
H -4.096 -0.083 1.589
H -2.075 -0.542 2.964
H 0.153 0.087 2.115
H 0.697 1.819 -1.172
H 1.245 2.016 0.483
H 3.126 0.786 1.098
H 4.605 -1.177 0.857
H 4.031 -2.970 -0.750
H 1.968 -2.787 -2.107
H 0.488 -0.832 -1.852
H -1.641 1.652 -1.449

CN(C)[C@H]1CCC[C@]([P@](C)CS(C)(=O)=O)(C(C)(C)C)S1, C14H30NO2PS2

Harmonic vibrations (cm^-1): 19, 34, 51, 61, 69, 75, 110, 124, 144, 169, 175, 192, 203, 215, 220, 227, 236, 246, 251, 261, 272, 280, 298, 305, 321, 329, 333, 336, 348, 363, 369, 385, 396, 425, 431, 454, 461, 474, 492, 513, 517, 574, 654, 683, 703, 723, 750, 772, 797, 823, 839, 858, 875, 902, 913, 928, 948, 949, 961, 969, 973, 979, 993, 1038, 1052, 1070, 1074, 1078, 1094, 1119, 1123, 1141, 1169, 1182, 1190, 1202, 1206, 1240, 1250, 1253, 1255, 1288, 1320, 1325, 1332, 1347, 1363, 1364, 1389, 1397, 1406, 1408, 1418, 1425, 1431, 1446, 1459, 1466, 1471, 1474, 1480, 1484, 1487, 1491, 1491, 1492, 1497, 1504, 1507, 1509, 1511, 1517, 1523, 1526, 2978, 2987, 3030, 3031, 3034, 3034, 3047, 3047, 3051, 3052, 3056, 3058, 3077, 3084, 3090, 3091, 3100, 3104, 3108, 3112, 3118, 3119, 3122, 3122, 3125, 3138, 3140, 3162, 3165, 3172
Zero-point energy: 1140.0 kJ/mol
Entropy at 298.15 K (vibrations below 60 cm^-1 counted as 60): 681.8 J/(mol K)
Rotational constants (GHz): 0.324, 0.224, 0.172

50
CN(C)[C@H]1CCC[C@]([P@](C)CS(C)(=O)=O)(C(C)(C)C)S1
C -3.418 0.096 -1.820
N -2.711 -1.159 -2.017
C -3.408 -2.262 -1.377
C -1.304 -1.141 -1.735
C -0.521 -0.172 -2.592
C 0.970 -0.316 -2.338
C 1.393 0.231 -0.975
C 0.754 -0.363 0.308
P 0.852 1.115 1.504
C -0.142 0.659 2.988
C -0.408 2.258 0.750
S 0.214 3.818 0.180
C 0.986 4.534 1.597
O 1.233 3.576 -0.804
O -0.919 4.629 -0.164
C 1.577 -1.590 0.867
C 1.882 -2.585 -0.256
C 0.830 -2.379 1.947
C 2.912 -1.130 1.469
S -1.017 -0.802 0.084
H -2.943 0.895 -2.382
H -3.473 0.393 -0.766
H -4.432 -0.022 -2.198
H -2.869 -3.189 -1.564
H -3.511 -2.133 -0.292
H -4.404 -2.348 -1.808
H -0.933 -2.150 -1.922
H -0.755 -0.397 -3.636
H -0.829 0.857 -2.398
H 1.254 -1.360 -2.466
H 1.518 0.253 -3.090
H 1.208 1.305 -1.014
H 2.475 0.138 -0.871
H 0.453 0.063 3.675
H -0.388 1.592 3.496
H -1.066 0.134 2.745
H -1.199 2.485 1.465
H -0.884 1.812 -0.126
H 1.352 5.505 1.269
H 0.245 4.657 2.382
H 1.808 3.898 1.913
H 2.359 -3.466 0.175
H 0.967 -2.911 -0.751
H 2.561 -2.172 -1.000
H 0.505 -1.758 2.777
H -0.046 -2.878 1.539
H 1.503 -3.139 2.347
H 3.520 -2.009 1.689
H 3.480 -0.491 0.795
H 2.771 -0.584 2.402

CN(C)[C@H]1CCC[C@]([P@@](C)CS(C)(=O)=O)(C(C)(C)C)S1, C14H30NO2PS2

Harmonic vibrations (cm^-1): 42, 45, 56, 67, 75, 76, 114, 133, 142, 163, 185, 197, 212, 219, 235, 238, 242, 257, 266, 278, 289, 295, 306, 311, 324, 336, 342, 343, 351, 366, 381, 397, 403, 413, 440, 459, 464, 475, 493, 513, 516, 584, 660, 693, 704, 742, 759, 769, 801, 822, 833, 861, 884, 899, 927, 937, 946, 949, 959, 963, 974, 978, 996, 1043, 1050, 1069, 1071, 1080, 1107, 1113, 1120, 1139, 1165, 1183, 1189, 1202, 1204, 1242, 1249, 1251, 1259, 1289, 1315, 1324, 1333, 1348, 1366, 1366, 1380, 1390, 1395, 1403, 1415, 1419, 1423, 1447, 1460, 1467, 1473, 1475, 1480, 1485, 1488, 1491, 1496, 1500, 1504, 1505, 1507, 1508, 1518, 1522, 1524, 1534, 2980, 2987, 3027, 3028, 3031, 3033, 3040, 3048, 3058, 3061, 3062, 3074, 3078, 3089, 3091, 3097, 3100, 3105, 3108, 3114, 3115, 3117, 3122, 3124, 3140, 3141, 3156, 3158, 3166, 3171
Zero-point energy: 1142.5 kJ/mol
Entropy at 298.15 K (vibrations below 60 cm^-1 counted as 60): 674.3 J/(mol K)
Rotational constants (GHz): 0.396, 0.177, 0.156

50
CN(C)[C@H]1CCC[C@]([P@@](C)CS(C)(=O)=O)(C(C)(C)C)S1
C -0.254 3.636 -2.110
N 0.714 2.632 -2.522
C 0.264 1.932 -3.714
C 1.174 1.740 -1.492
C 1.901 2.449 -0.367
C 2.486 1.475 0.649
C 1.398 0.702 1.393
C 0.474 -0.221 0.569
P -0.950 -0.646 1.770
C -1.437 0.974 2.477
C -2.419 -0.813 0.635
S -3.798 -1.605 1.423
C -3.239 -3.252 1.727
O -4.019 -0.974 2.695
O -4.868 -1.669 0.470
C 1.154 -1.575 0.111
C 2.092 -1.413 -1.091
C 0.106 -2.602 -0.331
C 1.958 -2.189 1.262
S -0.246 0.721 -0.824
H -0.424 4.308 -2.950
H 0.134 4.225 -1.284
H -1.217 3.205 -1.811
H 1.021 1.211 -4.020
H -0.683 1.398 -3.567
H 0.131 2.654 -4.518
H 1.860 1.042 -1.970
H 2.692 3.052 -0.817
H 1.218 3.125 0.150
H 3.046 2.044 1.394
H 3.206 0.813 0.170
H 1.840 0.125 2.206
H 0.775 1.463 1.860
H -2.442 0.830 2.872
H -0.785 1.253 3.301
H -1.449 1.761 1.722
H -2.809 0.161 0.333
H -2.202 -1.385 -0.262
H -3.023 -3.736 0.777
H -2.365 -3.220 2.372
H -4.067 -3.750 2.225
H 2.522 -2.388 -1.325
H 2.917 -0.733 -0.901
H 1.543 -1.072 -1.968
H -0.545 -2.904 0.490
H 0.617 -3.498 -0.686
H -0.497 -2.216 -1.154
H 2.282 -3.190 0.974
H 2.852 -1.608 1.488
H 1.360 -2.276 2.170

CN(C)[C@H]1CCC[C@@]([P@](C)CS(C)(=O)=O)(C(C)(C)C)S1, C14H30NO2PS2

Harmonic vibrations (cm^-1): 38, 46, 49, 74, 78, 94, 120, 132, 150, 167, 173, 192, 200, 220, 221, 238, 243, 253, 255, 259, 272, 278, 289, 298, 305, 316, 323, 335, 345, 350, 372, 381, 407, 423, 430, 436, 462, 474, 512, 522, 541, 553, 690, 702, 718, 741, 759, 775, 790, 818, 836, 877, 899, 911, 920, 934, 947, 950, 964, 972, 974, 980, 1002, 1042, 1053, 1069, 1075, 1080, 1110, 1121, 1123, 1130, 1158, 1178, 1187, 1201, 1208, 1237, 1245, 1251, 1262, 1294, 1316, 1322, 1332, 1350, 1361, 1364, 1377, 1386, 1398, 1401, 1410, 1427, 1429, 1442, 1458, 1466, 1471, 1472, 1479, 1484, 1489, 1492, 1495, 1497, 1498, 1500, 1506, 1512, 1514, 1519, 1525, 1527, 2955, 2964, 3026, 3030, 3034, 3038, 3039, 3041, 3048, 3052, 3060, 3060, 3076, 3078, 3082, 3088, 3096, 3103, 3106, 3110, 3115, 3124, 3125, 3126, 3128, 3130, 3130, 3140, 3168, 3176
Zero-point energy: 1140.5 kJ/mol
Entropy at 298.15 K (vibrations below 60 cm^-1 counted as 60): 676.2 J/(mol K)
Rotational constants (GHz): 0.309, 0.225, 0.164

50
CN(C)[C@H]1CCC[C@@]([P@](C)CS(C)(=O)=O)(C(C)(C)C)S1
C 1.946 -1.944 3.422
N 1.156 -2.210 2.233
C 1.489 -3.502 1.659
C 1.186 -1.102 1.295
C 2.386 -1.016 0.367
C 2.272 0.176 -0.572
C 1.147 -0.023 -1.581
C -0.278 -0.052 -1.016
P -0.939 1.654 -0.472
C 0.122 2.875 -1.341
C -0.293 1.894 1.247
S -1.124 3.215 2.096
C -2.786 2.641 2.256
O -0.553 3.304 3.410
O -1.131 4.375 1.249
C -1.296 -0.584 -2.110
C -2.681 -0.849 -1.507
C -1.462 0.447 -3.233
C -0.813 -1.893 -2.749
S -0.408 -1.226 0.397
H 1.790 -2.751 4.136
H 1.621 -1.013 3.882
H 3.025 -1.878 3.219
H 2.557 -3.606 1.426
H 1.221 -4.280 2.372
H 0.913 -3.659 0.749
H 1.165 -0.193 1.898
H 3.288 -0.932 0.981
H 2.471 -1.931 -0.222
H 2.129 1.091 0.007
H 3.207 0.299 -1.120
H 1.338 -0.973 -2.080
H 1.204 0.749 -2.349
H -0.159 3.853 -0.951
H -0.084 2.856 -2.410
H 1.188 2.723 -1.178
H -0.480 0.998 1.838
H 0.761 2.169 1.314
H -3.203 2.485 1.265
H -3.315 3.434 2.780
H -2.791 1.727 2.842
H -3.373 -1.098 -2.312
H -2.663 -1.689 -0.814
H -3.068 0.025 -0.984
H -1.949 1.357 -2.881
H -2.095 0.020 -4.011
H -0.509 0.711 -3.693
H 0.019 -1.736 -3.432
H -1.632 -2.319 -3.329
H -0.518 -2.621 -1.994

CN(C)[C@H]1CCC[C@@]([P@@](C)CS(C)(=O)=O)(C(C)(C)C)S1, C14H30NO2PS2

Harmonic vibrations (cm^-1): 33, 44, 51, 69, 92, 93, 104, 144, 149, 154, 185, 193, 200, 215, 226, 240, 245, 252, 255, 268, 281, 290, 302, 309, 322, 327, 335, 347, 358, 361, 372, 396, 404, 426, 429, 443, 464, 476, 511, 518, 548, 667, 687, 700, 706, 735, 750, 766, 794, 811, 816, 850, 881, 890, 924, 942, 948, 958, 968, 973, 974, 980, 994, 1025, 1044, 1056, 1065, 1080, 1103, 1120, 1122, 1149, 1167, 1180, 1205, 1207, 1221, 1242, 1245, 1263, 1264, 1288, 1302, 1316, 1319, 1339, 1347, 1363, 1369, 1391, 1397, 1402, 1405, 1409, 1430, 1438, 1455, 1464, 1467, 1472, 1474, 1482, 1484, 1492, 1494, 1497, 1500, 1502, 1506, 1511, 1514, 1517, 1523, 1528, 2916, 2940, 2946, 3032, 3034, 3036, 3039, 3046, 3050, 3057, 3060, 3063, 3082, 3089, 3092, 3099, 3103, 3107, 3113, 3120, 3123, 3125, 3129, 3135, 3140, 3141, 3146, 3156, 3168, 3175
Zero-point energy: 1141.0 kJ/mol
Entropy at 298.15 K (vibrations below 60 cm^-1 counted as 60): 671.9 J/(mol K)
Rotational constants (GHz): 0.408, 0.188, 0.163

50
CN(C)[C@H]1CCC[C@@]([P@@](C)CS(C)(=O)=O)(C(C)(C)C)S1
C -0.752 -1.747 -3.418
N 0.405 -1.007 -2.934
C 1.486 -1.141 -3.903
C 0.808 -1.482 -1.614
C 2.122 -0.896 -1.118
C 2.115 0.632 -1.031
C 0.731 1.271 -0.866
C -0.272 0.594 0.091
P 0.639 0.472 1.743
C 0.474 2.068 2.637
C -0.447 -0.567 2.832
S 0.505 -1.368 4.098
C 1.546 -2.486 3.215
O 1.338 -0.375 4.720
O -0.396 -2.140 4.905
C -1.676 1.298 -0.030
C -2.354 0.969 -1.370
C -1.540 2.827 0.033
C -2.631 0.852 1.076
S -0.471 -1.195 -0.347
H -0.529 -2.819 -3.540
H -1.578 -1.643 -2.720
H -1.055 -1.346 -4.383
H 1.109 -0.848 -4.881
H 1.859 -2.174 -3.977
H 2.316 -0.486 -3.655
H 0.887 -2.583 -1.609
H 2.289 -1.318 -0.128
H 2.946 -1.234 -1.747
H 2.766 0.931 -0.211
H 2.545 1.057 -1.940
H 0.878 2.295 -0.517
H 0.263 1.330 -1.846
H 0.994 1.921 3.584
H 0.983 2.860 2.088
H -0.553 2.367 2.841
H -1.186 0.005 3.395
H -0.951 -1.353 2.273
H 2.148 -2.983 3.973
H 2.172 -1.920 2.531
H 0.926 -3.205 2.686
H -1.679 1.071 -2.218
H -2.749 -0.045 -1.375
H -3.187 1.658 -1.515
H -2.537 3.260 0.119
H -1.088 3.226 -0.873
H -0.956 3.165 0.885
H -2.707 -0.235 1.126
H -2.331 1.228 2.052
H -3.629 1.240 0.867

CS(=O)(=O)CC1CN(CCO)C1, C7H15NO3S

Harmonic vibrations (cm^-1): 32, 47, 59, 89, 124, 145, 196, 202, 244, 275, 308, 349, 366, 408, 423, 481, 496, 514, 551, 642, 741, 769, 806, 865, 901, 906, 939, 967, 977, 994, 1022, 1050, 1097, 1102, 1121, 1130, 1158, 1178, 1182, 1218, 1244, 1250, 1264, 1275, 1297, 1305, 1342, 1353, 1372, 1376, 1393, 1408, 1446, 1455, 1464, 1464, 1489, 1503, 1521, 1527, 2942, 2969, 2989, 2998, 3052, 3062, 3073, 3094, 3102, 3107, 3119, 3126, 3167, 3176, 3769
Zero-point energy: 601.5 kJ/mol
Entropy at 298.15 K (vibrations below 60 cm^-1 counted as 60): 479.9 J/(mol K)
Rotational constants (GHz): 2.158, 0.332, 0.321

27
CS(=O)(=O)CC1CN(CCO)C1
C 0.344 4.321 0.014
S 1.037 2.709 -0.182
O 2.350 2.715 0.393
O 0.856 2.311 -1.549
C -0.003 1.677 0.827
C 0.485 0.247 0.761
C -0.396 -0.838 1.408
N -0.069 -1.726 0.280
C -1.121 -2.588 -0.217
C -0.556 -3.478 -1.306
O 0.524 -4.243 -0.813
C 0.294 -0.550 -0.543
H 0.417 4.620 1.056
H -0.685 4.316 -0.333
H 0.948 4.976 -0.609
H -1.020 1.771 0.442
H 0.044 2.070 1.843
H 1.512 0.179 1.113
H -1.454 -0.541 1.406
H -0.124 -1.215 2.393
H -1.471 -3.208 0.610
H -1.974 -2.007 -0.603
H -0.238 -2.861 -2.155
H -1.314 -4.172 -1.663
H 1.025 -3.643 -0.250
H 1.150 -0.674 -1.201
H -0.558 -0.170 -1.122